Bonds broken and formed (computed, gas phase, 298.15 K, bond dissociation enthalpies in kJ/mol, machine-learned potential, ±2 kJ/mol)

CCCOS(C)(=O)=O + water (O) → CS(=O)(=O)OCO + ethane (CC); broken C-C in CCCOS(C)(=O)=O 379, O-H in water (O) 496; formed C-O in CS(=O)(=O)OCO 424, C-H in ethane (CC) 423; ΔH 875 - 847 = 28 kJ/mol